## Conformers of NNc1nnc(Cl)[nH]1 (computed, gas phase, atoms numbered as in the SMILES, hydrogens last, ±0.004 eV)

conformer: shape | energy above the lowest (eV)
1: H9-N1-N2-C3 -92°; N1-N2-C3-N4 150° | 0.000
2: H9-N1-N2-C3 -25°; N1-N2-C3-N4 -8° | 0.038
3: H9-N1-N2-C3 29°; N1-N2-C3-N4 -125° | 0.122